Relaxed molecules, calculated positions (Å). Atoms in the order of the SMILES, hydrogens last

**CP(C)CC(=O)OCCO**

Bonds of each atom but hydrogen, with their lengths:
C1: P2 1.836, H11 1.091, H12 1.088, H13 1.089
P2: C1 1.836, C3 1.832, C4 1.865
C3: P2 1.832, H14 1.089, H15 1.089, H16 1.089
C4: P2 1.865, C5 1.490, H17 1.089, H18 1.088
C5: C4 1.490, O6 1.213, O7 1.338
O6: C5 1.213
O7: C5 1.338, C8 1.446
C8: O7 1.446, C9 1.518, H19 1.088, H20 1.087
C9: C8 1.518, O10 1.408, H21 1.090, H22 1.096
O10: C9 1.408, H23 0.964

Angles: C1–P2–C3 100°, C1–P2–C4 101°, C3–P2–C4 101°, P2–C4–C5 113°, C4–C5–O6 125°, C4–C5–O7 112°, O6–C5–O7 124°, C5–O7–C8 117°, O7–C8–C9 114°, C8–C9–O10 114°

atom,x (Å),y (Å),z (Å)
C1,1.163,-2.007,-0.856
P2,0.576,-1.079,-2.328
C3,-1.198,-1.535,-2.287
C4,0.500,0.654,-1.642
C5,-0.058,0.721,-0.262
O6,-1.240,0.690,0.007
O7,0.909,0.766,0.661
C8,0.507,0.649,2.045
C9,-0.137,1.904,2.607
O10,-1.540,1.935,2.491
H11,0.501,-1.901,0.005
H12,2.162,-1.674,-0.581
H13,1.219,-3.062,-1.122
H14,-1.278,-2.595,-2.524
H15,-1.660,-1.342,-1.320
H16,-1.735,-0.978,-3.054
H17,-0.137,1.226,-2.315
H18,1.508,1.062,-1.663
H19,-0.165,-0.200,2.155
H20,1.444,0.446,2.557
H21,0.085,1.948,3.673
H22,0.330,2.775,2.134
H23,-1.758,1.602,1.613

**CO[C@H]1CC[C@H]1c1ccc(C)cc1**

Bonds of each atom but hydrogen, with their lengths:
C1: O2 1.414, H14 1.094, H15 1.087, H16 1.091
O2: C1 1.414, C3 1.405
C3: O2 1.405, C4 1.534, C6 1.571, H17 1.094
C4: C3 1.534, C5 1.544, H18 1.086, H19 1.088
C5: C4 1.544, C6 1.547, H20 1.087, H21 1.089
C6: C3 1.571, C5 1.547, C7 1.494, H22 1.092
C7: C6 1.494, C8 1.395, C13 1.397
C8: C7 1.395, C9 1.390, H23 1.083
C9: C8 1.390, C10 1.394, H24 1.083
C10: C9 1.394, C11 1.502, C12 1.394
C11: C10 1.502, H25 1.089, H26 1.089, H27 1.090
C12: C10 1.394, C13 1.391, H28 1.083
C13: C7 1.397, C12 1.391, H29 1.081

Angles: C1–O2–C3 112°, O2–C3–C4 109°, O2–C3–C6 114°, C4–C3–C6 88°, C3–C4–C5 89°, C4–C5–C6 89°, C3–C6–C5 88°, C3–C6–C7 120°, C5–C6–C7 121°, C6–C7–C8 120°, C6–C7–C13 122°, C8–C7–C13 118°, C7–C8–C9 121°, C8–C9–C10 121°, C9–C10–C11 121°, C9–C10–C12 118°, C11–C10–C12 121°, C10–C12–C13 121°, C7–C13–C12 121°

atom,x (Å),y (Å),z (Å)
C1,-0.087,2.005,1.767
O2,-1.195,1.133,1.870
C3,-0.827,-0.146,2.321
C4,-2.089,-0.968,2.614
C5,-1.964,-1.617,1.219
C6,-0.486,-1.161,1.172
C7,0.120,-0.674,-0.104
C8,1.428,-1.021,-0.444
C9,2.021,-0.546,-1.608
C10,1.325,0.297,-2.473
C11,1.975,0.837,-3.715
C12,0.015,0.636,-2.140
C13,-0.582,0.159,-0.978
H14,0.365,2.165,2.750
H15,-0.460,2.952,1.385
H16,0.672,1.620,1.084
H17,-0.081,-0.059,3.117
H18,-2.978,-0.379,2.820
H19,-1.923,-1.680,3.420
H20,-2.148,-2.685,1.134
H21,-2.567,-1.091,0.481
H22,0.148,-1.941,1.599
H23,1.989,-1.677,0.210
H24,3.035,-0.838,-1.850
H25,1.236,1.040,-4.489
H26,2.703,0.133,-4.115
H27,2.499,1.770,-3.505
H28,-0.550,1.282,-2.801
H29,-1.595,0.453,-0.741

**CN(C)/C=N/OC(=O)Cc1ccco1**

Bonds of each atom but hydrogen, with their lengths:
C1: N2 1.448, H15 1.088, H16 1.095, H17 1.087
N2: C1 1.448, C3 1.449, C4 1.356
C3: N2 1.449, H18 1.095, H19 1.086, H20 1.087
C4: N2 1.356, N5 1.286, H21 1.085
N5: C4 1.286, O6 1.429
O6: N5 1.429, C7 1.356
C7: O6 1.356, O8 1.200, C9 1.512
O8: C7 1.200
C9: C7 1.512, C10 1.490, H22 1.088, H23 1.087
C10: C9 1.490, C11 1.356, O14 1.361
C11: C10 1.356, C12 1.434, H24 1.076
C12: C11 1.434, C13 1.354, H25 1.074
C13: C12 1.354, O14 1.362, H26 1.073
O14: C10 1.361, C13 1.362

Angles: C1–N2–C3 117°, C1–N2–C4 118°, C3–N2–C4 118°, N2–C4–N5 121°, C4–N5–O6 107°, N5–O6–C7 113°, O6–C7–O8 118°, O6–C7–C9 118°, O8–C7–C9 124°, C7–C9–C10 111°, C9–C10–C11 133°, C9–C10–O14 117°, C11–C10–O14 110°, C10–C11–C12 106°, C11–C12–C13 106°, C12–C13–O14 111°, C10–O14–C13 107°

atom,x (Å),y (Å),z (Å)
C1,-2.188,-2.307,-2.039
N2,-1.465,-1.317,-1.269
C3,-2.263,-0.342,-0.554
C4,-0.277,-1.678,-0.725
N5,0.171,-1.106,0.336
O6,1.487,-1.611,0.570
C7,2.159,-0.928,1.529
O8,3.267,-1.292,1.810
C9,1.469,0.255,2.169
C10,1.311,1.381,1.206
C11,2.106,1.887,0.231
C12,1.382,2.979,-0.351
C13,0.209,3.050,0.321
O14,0.146,2.081,1.276
H15,-1.481,-2.938,-2.574
H16,-2.815,-2.943,-1.406
H17,-2.823,-1.805,-2.765
H18,-2.712,-0.770,0.348
H19,-1.631,0.490,-0.256
H20,-3.051,0.011,-1.214
H21,0.290,-2.446,-1.241
H22,2.087,0.543,3.017
H23,0.482,-0.037,2.519
H24,3.082,1.523,-0.040
H25,1.697,3.620,-1.153
H26,-0.642,3.701,0.255

**N#CCCOC(=O)/C=C\[SiH3]**

Bonds of each atom but hydrogen, with their lengths:
N1: C2 1.156
C2: N1 1.156, C3 1.462
C3: C2 1.462, C4 1.523, H11 1.088, H12 1.090
C4: C3 1.523, O5 1.430, H13 1.088, H14 1.085
O5: C4 1.430, C6 1.343
C6: O5 1.343, O7 1.211, C8 1.473
O7: C6 1.211
C8: C6 1.473, C9 1.340, H15 1.081
C9: C8 1.340, Si10 1.879, H16 1.085
Si10: C9 1.879, H17 1.471, H18 1.471, H19 1.479

Angles: N1–C2–C3 179°, C2–C3–C4 112°, C3–C4–O5 111°, C4–O5–C6 115°, O5–C6–O7 124°, O5–C6–C8 112°, O7–C6–C8 124°, C6–C8–C9 120°, C8–C9–Si10 126°

atom,x (Å),y (Å),z (Å)
N1,-2.518,2.617,-2.154
C2,-2.373,1.502,-1.887
C3,-2.176,0.089,-1.566
C4,-0.818,-0.417,-2.033
O5,0.247,0.303,-1.406
C6,0.530,-0.070,-0.147
O7,-0.060,-0.951,0.438
C8,1.634,0.718,0.428
C9,2.066,0.452,1.668
Si10,1.393,-0.882,2.808
H11,-2.274,-0.054,-0.492
H12,-2.958,-0.493,-2.053
H13,-0.728,-1.476,-1.802
H14,-0.682,-0.249,-3.096
H15,2.055,1.496,-0.194
H16,2.882,1.065,2.037
H17,1.571,-2.227,2.239
H18,-0.008,-0.630,3.180
H19,2.216,-0.791,4.034

**N#CC/C=N/OC(=O)CC(F)F**

Bonds of each atom but hydrogen, with their lengths:
N1: C2 1.154
C2: N1 1.154, C3 1.465
C3: C2 1.465, C4 1.498, H13 1.087, H14 1.091
C4: C3 1.498, N5 1.272, H15 1.085
N5: C4 1.272, O6 1.414
O6: N5 1.414, C7 1.367
C7: O6 1.367, O8 1.192, C9 1.508
O8: C7 1.192
C9: C7 1.508, C10 1.507, H16 1.087, H17 1.090
C10: C9 1.507, F11 1.356, F12 1.358, H18 1.088
F11: C10 1.356
F12: C10 1.358

Angles: N1–C2–C3 179°, C2–C3–C4 111°, C3–C4–N5 117°, C4–N5–O6 109°, N5–O6–C7 112°, O6–C7–O8 125°, O6–C7–C9 109°, O8–C7–C9 125°, C7–C9–C10 110°, C9–C10–F11 109°, C9–C10–F12 109°, F11–C10–F12 107°

atom,x (Å),y (Å),z (Å)
N1,0.862,0.368,-5.296
C2,1.245,-0.011,-4.275
C3,1.719,-0.464,-2.965
C4,0.968,0.206,-1.855
N5,0.447,-0.544,-0.970
O6,-0.213,0.267,-0.018
C7,-0.604,-0.449,1.079
O8,-0.351,-1.596,1.283
C9,-1.422,0.439,1.982
C10,-1.136,0.121,3.427
F11,-1.993,0.817,4.215
F12,0.120,0.531,3.740
H13,1.603,-1.542,-2.882
H14,2.781,-0.225,-2.886
H15,0.892,1.288,-1.820
H16,-1.223,1.491,1.795
H17,-2.475,0.241,1.781
H18,-1.218,-0.937,3.666

**CC(=O)OCC(=O)/C=C(\O)c1ccc(C)cc1**

Bonds of each atom but hydrogen, with their lengths:
C1: C2 1.496, H18 1.088, H19 1.086, H20 1.083
C2: C1 1.496, O3 1.203, O4 1.355
O3: C2 1.203
O4: C2 1.355, C5 1.413
C5: O4 1.413, C6 1.519, H21 1.090, H22 1.088
C6: C5 1.519, O7 1.234, C8 1.437
O7: C6 1.234
C8: C6 1.437, C9 1.368, H23 1.077
C9: C8 1.368, O10 1.327, C11 1.471
O10: C9 1.327, H24 0.992
C11: C9 1.471, C12 1.396, C17 1.396
C12: C11 1.396, C13 1.388, H25 1.080
C13: C12 1.388, C14 1.395, H26 1.082
C14: C13 1.395, C15 1.501, C16 1.394
C15: C14 1.501, H27 1.088, H28 1.090, H29 1.091
C16: C14 1.394, C17 1.388, H30 1.082
C17: C11 1.396, C16 1.388, H31 1.080

Angles: C1–C2–O3 126°, C1–C2–O4 111°, O3–C2–O4 123°, C2–O4–C5 114°, O4–C5–C6 112°, C5–C6–O7 120°, C5–C6–C8 116°, O7–C6–C8 124°, C6–C8–C9 120°, C8–C9–O10 121°, C8–C9–C11 125°, O10–C9–C11 114°, C9–C11–C12 120°, C9–C11–C17 122°, C12–C11–C17 119°, C11–C12–C13 120°, C12–C13–C14 121°, C13–C14–C15 121°, C13–C14–C16 118°, C15–C14–C16 121°, C14–C16–C17 121°, C11–C17–C16 120°

atom,x (Å),y (Å),z (Å)
C1,-2.144,0.576,-5.878
C2,-1.360,-0.019,-4.751
O3,-1.622,-1.034,-4.161
O4,-0.278,0.743,-4.462
C5,0.430,0.329,-3.312
C6,-0.328,0.657,-2.037
O7,-1.382,1.296,-2.094
C8,0.262,0.206,-0.807
C9,-0.332,0.491,0.392
O10,-1.469,1.173,0.450
C11,0.194,0.082,1.703
C12,-0.612,0.203,2.836
C13,-0.140,-0.188,4.081
C14,1.147,-0.703,4.233
C15,1.663,-1.093,5.588
C16,1.950,-0.819,3.099
C17,1.484,-0.432,1.850
H18,-2.576,1.516,-5.542
H19,-1.489,0.790,-6.718
H20,-2.930,-0.109,-6.172
H21,0.636,-0.741,-3.340
H22,1.369,0.878,-3.319
H23,1.166,-0.379,-0.841
H24,-1.720,1.372,-0.489
H25,-1.611,0.601,2.731
H26,-0.782,-0.094,4.947
H27,2.500,-1.783,5.507
H28,0.882,-1.564,6.184
H29,2.008,-0.214,6.134
H30,2.952,-1.215,3.193
H31,2.138,-0.522,0.995

**C=CCOC(=O)/C=C/S**

Bonds of each atom but hydrogen, with their lengths:
C1: C2 1.331, H10 1.083, H11 1.080
C2: C1 1.331, C3 1.489, H12 1.083
C3: C2 1.489, O4 1.439, H13 1.089, H14 1.090
O4: C3 1.439, C5 1.346
C5: O4 1.346, O6 1.208, C7 1.474
O6: C5 1.208
C7: C5 1.474, C8 1.338, H15 1.080
C8: C7 1.338, S9 1.734, H16 1.082
S9: C8 1.734, H17 1.338

Angles: C1–C2–C3 123°, C2–C3–O4 107°, C3–O4–C5 115°, O4–C5–O6 124°, O4–C5–C7 111°, O6–C5–C7 126°, C5–C7–C8 119°, C7–C8–S9 128°

atom,x (Å),y (Å),z (Å)
C1,-3.298,-1.002,-1.265
C2,-2.588,-0.173,-0.504
C3,-1.257,0.361,-0.906
O4,-0.324,0.017,0.134
C5,0.929,0.463,-0.070
O6,1.261,1.099,-1.042
C7,1.811,0.064,1.041
C8,3.103,0.408,0.998
S9,4.330,0.059,2.172
H10,-2.920,-1.350,-2.218
H11,-4.275,-1.347,-0.960
H12,-2.975,0.163,0.450
H13,-0.921,-0.064,-1.851
H14,-1.271,1.446,-1.008
H15,1.376,-0.498,1.854
H16,3.465,0.972,0.148
H17,3.551,-0.616,3.025

**C#CC[C@H]1CCC=C[C@H]1C(=O)O**

Bonds of each atom but hydrogen, with their lengths:
C1: C2 1.207, H13 1.060
C2: C1 1.207, C3 1.461
C3: C2 1.461, C4 1.533, H14 1.091, H15 1.090
C4: C3 1.533, C5 1.526, C9 1.531, H16 1.095
C5: C4 1.526, C6 1.524, H17 1.092, H18 1.091
C6: C5 1.524, C7 1.499, H19 1.095, H20 1.091
C7: C6 1.499, C8 1.334, H21 1.083
C8: C7 1.334, C9 1.511, H22 1.083
C9: C4 1.531, C8 1.511, C10 1.514, H23 1.092
C10: C9 1.514, O11 1.204, O12 1.350
O11: C10 1.204
O12: C10 1.350, H24 0.966

Angles: C1–C2–C3 178°, C2–C3–C4 113°, C3–C4–C5 111°, C3–C4–C9 113°, C5–C4–C9 111°, C4–C5–C6 111°, C5–C6–C7 112°, C6–C7–C8 124°, C7–C8–C9 123°, C4–C9–C8 111°, C4–C9–C10 114°, C8–C9–C10 108°, C9–C10–O11 127°, C9–C10–O12 111°, O11–C10–O12 122°

atom,x (Å),y (Å),z (Å)
C1,3.705,-0.159,0.352
C2,2.675,0.413,0.612
C3,1.401,1.065,0.905
C4,0.204,0.118,0.758
C5,-1.111,0.848,1.014
C6,-2.268,-0.141,1.090
C7,-2.202,-1.167,-0.001
C8,-1.124,-1.380,-0.757
C9,0.170,-0.619,-0.583
C10,0.345,0.278,-1.790
O11,0.171,1.468,-1.839
O12,0.700,-0.442,-2.875
H13,4.620,-0.647,0.130
H14,1.420,1.447,1.927
H15,1.271,1.919,0.241
H16,0.308,-0.665,1.516
H17,-1.280,1.561,0.205
H18,-1.042,1.417,1.942
H19,-2.261,-0.652,2.058
H20,-3.222,0.386,1.036
H21,-3.083,-1.773,-0.170
H22,-1.147,-2.126,-1.542
H23,0.995,-1.333,-0.622
H24,0.754,0.185,-3.608